Reaction thermochemistry (calculated, gas phase, 298.15 K, machine-learned potential, ±0.7 kcal/mol):

reaction,type,reaction enthalpy (kcal/mol),Gibbs energy of reaction (kcal/mol),log10 K
COC(=O)CC(N)CC(O)C#N = COC(=O)CC(N)CC=O + hydrogen cyanide (C#N),reverse of the addition of hydrogen cyanide to the carbonyl group,16.7,4.8,-3.5
COC(=O)CC(N)CCO = COC(=O)CC(N)CC=O + hydrogen ([H][H]),reverse of the hydrogenation of the C=O bond,19.1,10.1,-7.4
CC(N)CC=O + methyl acetate (COC(C)=O) = COC(=O)CC(N)CC=O + methane (C),reverse of the exchange of groups with methane,-2.3,0.8,-0.6
COC(=O)CC(N)CC(O)OC = COC(=O)CC(N)CC=O + methanol (CO),reverse of the addition of methanol to the carbonyl group,14.5,1.0,-0.8
COC(=O)CC(N)CC(=O)O + water (O) = COC(=O)CC(N)CC=O + hydrogen peroxide (OO),reverse of the oxidation of the C(=O)-H group with hydrogen peroxide,89.4,88.2,-64.7
COC(=O)CC(N)(Cl)CC=O + hydrogen chloride (Cl) = COC(=O)CC(N)CC=O + chlorine (ClCl),reverse of the chlorination of a saturated carbon,33.3,32.8,-24.0
CN=CCC(N)CC(=O)OC + water (O) = COC(=O)CC(N)CC=O + methylamine (CN),reverse of the imine formation with methylamine,4.5,3.7,-2.7
COC(=O)CC(N)CC(O)O = COC(=O)CC(N)CC=O + water (O),reverse of the hydration of the carbonyl group,6.7,-4.5,3.3
COC(=O)CC(N)C(Cl)CN + hydrogen chloride (Cl) = COC(=O)CC(N)CCN + chlorine (ClCl),reverse of the chlorination of a saturated carbon,31.3,30.3,-22.2
CC(N)CCN + methyl acetate (COC(C)=O) = COC(=O)CC(N)CCN + methane (C),reverse of the exchange of groups with methane,-3.4,-0.4,0.3
methanol (CO) + NCCC(N)CC(=O)O = COC(=O)CC(N)CCN + water (O),reverse of the hydrolysis of the C(=O)-O bond,-5.0,-3.6,2.6
ethylamine (CCN) + COC(=O)CC(C)N = COC(=O)CC(N)CCN + methane (C),reverse of the exchange of groups with methane,-2.5,0.0,-0.0
COC(=O)C(Cl)C(N)CCN + hydrogen chloride (Cl) = COC(=O)CC(N)CCN + chlorine (ClCl),reverse of the chlorination of a saturated carbon,25.6,25.2,-18.5
methanol (CO) + NC(CCc1ccccc1)CC(=O)O = COC(=O)CC(N)CCc1ccccc1 + water (O),reverse of the hydrolysis of the C(=O)-O bond,-4.4,-3.9,2.9
COC(=O)CC(N)(Cl)CCc1ccccc1 + hydrogen chloride (Cl) = COC(=O)CC(N)CCc1ccccc1 + chlorine (ClCl),reverse of the chlorination of a saturated carbon,35.1,34.2,-25.1
COC(=O)CC(N)CCc1cccc([N+](=O)[O-])c1 + water (O) = COC(=O)CC(N)CCc1ccccc1 + nitric acid (O[N+](=O)[O-]),reverse of the nitration of the aromatic ring with nitric acid,30.6,29.3,-21.5
COC(=O)CC(N)CCc1ccc([N+](=O)[O-])cc1 + water (O) = COC(=O)CC(N)CCc1ccccc1 + nitric acid (O[N+](=O)[O-]),reverse of the nitration of the aromatic ring with nitric acid,30.9,29.6,-21.7
CCCc1ccccc1 + COC(=O)CCN = COC(=O)CC(N)CCc1ccccc1 + methane (C),reverse of the exchange of groups with methane,-5.8,-2.3,1.7
COC(=O)CC(N)CC(Cl)c1ccccc1 + hydrogen chloride (Cl) = COC(=O)CC(N)CCc1ccccc1 + chlorine (ClCl),reverse of the chlorination of a saturated carbon,29.4,28.6,-21.0
COC(=O)CC(N)CCc1ccc(Cl)cc1 + hydrogen chloride (Cl) = COC(=O)CC(N)CCc1ccccc1 + chlorine (ClCl),reverse of the chlorination of the aromatic ring,28.9,28.5,-20.9
ethylbenzene (CCc1ccccc1) + COC(=O)CC(C)N = COC(=O)CC(N)CCc1ccccc1 + methane (C),reverse of the exchange of groups with methane,-2.7,0.5,-0.3
methanol (CO) + NC(CCl)CC(=O)O = COC(=O)CC(N)CCl + water (O),reverse of the hydrolysis of the C(=O)-O bond,-5.0,-3.8,2.8
CCC(=O)OC + NCCCl = COC(=O)CC(N)CCl + methane (C),reverse of the exchange of groups with methane,-6.4,-3.6,2.6
chloromethane (CCl) + COC(=O)CC(C)N = COC(=O)CC(N)CCl + methane (C),reverse of the exchange of groups with methane,-4.5,-3.1,2.3
C=C(N)CC(=O)OC + hydrogen chloride (Cl) = COC(=O)CC(N)CCl,reverse of the loss of hydrogen chloride,-9.6,1.0,-0.7
COC(=O)C(Cl)C(N)CCl + hydrogen chloride (Cl) = COC(=O)CC(N)CCl + chlorine (ClCl),reverse of the chlorination of a saturated carbon,25.4,24.6,-18.1
COC(=O)CC(N)(Cl)CCl + hydrogen chloride (Cl) = COC(=O)CC(N)CCl + chlorine (ClCl),reverse of the chlorination of a saturated carbon,32.9,31.7,-23.2
COC(=O)CC(N)CO + hydrogen chloride (Cl) = COC(=O)CC(N)CCl + water (O),reverse of the exchange of chlorine for hydroxyl,-4.7,-5.5,4.0
CCC(N)CN(C)C + methyl formate (COC=O) = COC(=O)CC(N)CN(C)C + methane (C),reverse of the exchange of groups with methane,-9.9,-7.9,5.8
CN(C)CC(N)CC(=O)O + methanol (CO) = COC(=O)CC(N)CN(C)C + water (O),reverse of the hydrolysis of the C(=O)-O bond,-3.0,-2.6,1.9
CCN(C)C + COC(=O)CCN = COC(=O)CC(N)CN(C)C + methane (C),reverse of the exchange of groups with methane,-6.1,-3.7,2.7
COC(=O)C(Cl)C(N)CN(C)C + hydrogen chloride (Cl) = COC(=O)CC(N)CN(C)C + chlorine (ClCl),reverse of the chlorination of a saturated carbon,26.2,24.8,-18.2
COC(=O)CC(N)CN(C)CCl + hydrogen chloride (Cl) = COC(=O)CC(N)CN(C)C + chlorine (ClCl),reverse of the chlorination of a saturated carbon,33.9,32.8,-24.1
COC(=O)CC(N)C(Cl)NC(C)=O + hydrogen chloride (Cl) = COC(=O)CC(N)CNC(C)=O + chlorine (ClCl),reverse of the chlorination of a saturated carbon,33.2,32.2,-23.6
CC(=O)NCC(N)CC(=O)O + methanol (CO) = COC(=O)CC(N)CNC(C)=O + water (O),reverse of the hydrolysis of the C(=O)-O bond,-2.8,-3.2,2.3
CC(=O)NCC(N)CC(=O)OCCl + hydrogen chloride (Cl) = COC(=O)CC(N)CNC(C)=O + chlorine (ClCl),reverse of the chlorination of a saturated carbon,27.5,25.8,-18.9
acetic acid (CC(=O)O) + COC(=O)CC(N)CN = COC(=O)CC(N)CNC(C)=O + water (O),reverse of the hydrolysis of the C(=O)-N bond,-6.5,-5.3,3.9
ethane (CC) + COC(=O)CC(N)CNC=O = COC(=O)CC(N)CNC(C)=O + methane (C),reverse of the exchange of groups with methane,-9.6,-10.2,7.4
acetic acid (CC(=O)O) + COC(=O)CC(N)CO = COC(=O)CC(N)COC(C)=O + water (O),reverse of the hydrolysis of the C(=O)-O bond,-1.9,-0.4,0.3
COC(=O)CC(C)N + methyl acetate (COC(C)=O) = COC(=O)CC(N)COC(C)=O + methane (C),reverse of the exchange of groups with methane,-4.4,-1.5,1.1
CC(=O)OCC(N)CC(=O)O + methanol (CO) = COC(=O)CC(N)COC(C)=O + water (O),reverse of the hydrolysis of the C(=O)-O bond,-4.4,-2.8,2.1
CCC(N)COC(C)=O + methyl formate (COC=O) = COC(=O)CC(N)COC(C)=O + methane (C),reverse of the exchange of groups with methane,-10.2,-7.3,5.3
COC(=O)C(Cl)C(N)COC(C)=O + hydrogen chloride (Cl) = COC(=O)CC(N)COC(C)=O + chlorine (ClCl),reverse of the chlorination of a saturated carbon,26.5,25.5,-18.7
COC(=O)CC(N)COC(=O)CCl + hydrogen chloride (Cl) = COC(=O)CC(N)COC(C)=O + chlorine (ClCl),reverse of the chlorination of a saturated carbon,23.6,22.7,-16.7
methanol (CO) + CS(=O)(=O)CC(N)CC(=O)O = COC(=O)CC(N)CS(C)(=O)=O + water (O),reverse of the hydrolysis of the C(=O)-O bond,-4.4,-3.9,2.8
COC(=O)CC(N)(Cl)CS(C)(=O)=O + hydrogen chloride (Cl) = COC(=O)CC(N)CS(C)(=O)=O + chlorine (ClCl),reverse of the chlorination of a saturated carbon,33.4,32.0,-23.5
CCC(N)CS(C)(=O)=O + methyl formate (COC=O) = COC(=O)CC(N)CS(C)(=O)=O + methane (C),reverse of the exchange of groups with methane,-10.3,-8.0,5.9
COC(=O)C(Cl)C(N)CS(C)(=O)=O + hydrogen chloride (Cl) = COC(=O)CC(N)CS(C)(=O)=O + chlorine (ClCl),reverse of the chlorination of a saturated carbon,25.2,24.4,-17.9
CCS(C)(=O)=O + COC(=O)CCN = COC(=O)CC(N)CS(C)(=O)=O + methane (C),reverse of the exchange of groups with methane,-5.7,-2.7,2.0